Reaction enthalpies from bond strengths (calculated, gas phase, 298.15 K, bond dissociation enthalpies in kcal/mol, ±0.4 kcal/mol)

O=C(O)N(F)[SiH3] + F -> FF + O=C(O)N[SiH3]: ΔH 52.9 kcal/mol
  broken: F-N in O=C(O)N(F)[SiH3] 69.0, F-H in F 136.3
  formed: F-F in FF 38.3, N-H in O=C(O)N[SiH3] 114.1